Geometry (computed, gas phase, Å, at the energy minimum)

25
C8H13F3O
C -0.0803 -2.3180 0.8600
H 2.3604 -0.1867 2.0756
C -0.9293 -1.2381 0.1972
C 1.7204 -0.6284 1.3111
C -0.9421 0.9171 -1.0281
H -1.5315 1.4266 -0.2637
F -1.4506 3.6212 -1.3941
H 2.3828 -1.0715 0.5615
H 1.5054 1.2184 0.2031
C 0.8452 -1.7211 1.9142
H -0.7238 -3.0788 1.3034
O -0.0922 1.8810 -1.6821
H 0.5219 -2.8175 0.0954
H 0.5532 -0.5752 -1.2008
C -0.0578 -0.1367 -0.4045
H 0.2624 0.9499 1.4158
H -1.5640 -1.6772 -0.5756
H -1.6126 0.4805 -1.7685
H 1.4630 -2.5016 2.3601
H 0.2418 -1.2931 2.7205
H -1.5963 -0.7954 0.9450
C 0.8722 0.4537 0.6521
F 0.1650 3.6949 -2.8185
F -1.5827 2.4981 -3.2167
C -0.7306 2.8978 -2.2625
SMILES: FC(F)(F)OCC1CCCCC1

25
C11H11NO2
H -2.8871 2.7237 -2.0355
H -1.6298 0.8640 -2.6863
H -4.1594 1.2942 -0.6094
H -1.4660 2.1961 1.3855
C -1.6515 1.6279 -0.6808
H 3.8845 -2.2416 0.9703
C 1.4513 -0.7199 1.7193
C -1.1130 1.5453 0.5959
H 2.6414 -3.4046 1.4254
N 0.5743 0.2948 1.9693
C 1.3522 -1.1074 0.4029
C -0.1236 0.5934 0.8150
C -1.1941 0.7712 -1.6996
C 3.1291 -2.9224 0.5781
C 2.1183 -2.1670 -0.2527
H 2.0876 -1.0989 2.5007
C -0.2062 -0.1742 -1.4789
H -2.5391 3.5755 -0.5292
H 3.6047 -3.6739 -0.0436
O -3.9931 2.2042 -0.3537
H 0.4545 0.7500 2.8544
O 1.9468 -2.4330 -1.4299
H 0.1407 -0.8266 -2.2653
C -2.7646 2.6001 -0.9565
C 0.3420 -0.2709 -0.1955
SMILES: CC(=O)c1c[nH]c2cc(CO)ccc12

36
C12H21NO2
H 3.6826 2.1219 -1.8600
C -3.2664 0.2365 2.8856
C -2.1945 0.3566 1.8292
H -2.6488 -1.5117 1.1707
C 0.3605 -0.4433 0.3048
H 2.1267 1.9714 -2.6715
C -1.0130 -2.2200 -0.5957
H 0.2881 -0.1815 -2.4390
H 2.5903 -0.0695 -1.3356
H 2.7521 1.8068 1.0649
H 0.7294 -3.5557 -0.4364
C -1.1140 -0.7713 -0.0973
H -0.1506 1.5257 -2.3865
C 3.0620 0.9277 0.4956
H -3.5807 -0.7904 3.0598
O -1.5265 1.3694 1.6974
C -1.4592 0.2284 -1.2114
H 2.2722 2.9664 -1.2214
H -1.8991 -2.8092 -0.3569
H -2.8892 0.6647 3.8098
H 0.4652 1.6415 -0.0078
C 2.2857 0.8412 -0.8140
H 4.1321 1.0132 0.3046
O 1.1296 -1.6012 -0.0365
C -0.1018 0.6132 -1.7958
H 0.4444 -0.2542 1.3759
H -1.9220 1.1088 -0.7675
C 0.7860 0.7475 -0.5522
C 2.6077 2.0421 -1.6968
H 2.9000 0.0452 1.1122
H -0.8829 -2.2242 -1.6772
N -2.0341 -0.7305 1.0317
H 0.0868 -2.9727 1.1167
H -4.1295 0.8215 2.5721
H -2.1509 -0.2016 -1.9369
C 0.2617 -2.7124 0.0655
SMILES: CC(=O)N[C@]12CCO[C@H]1[C@@H](C(C)C)CC2

36
C12H21NO2
H 0.4763 -2.3895 1.6728
N 0.9653 0.8594 -0.5413
H -1.3346 -0.0440 -1.7135
H 1.4092 0.0030 -0.2558
H 1.3441 2.9366 1.0015
H -1.2609 0.7102 1.9344
H 2.5689 1.0496 -3.2407
C 2.7579 0.9832 -2.1719
C 0.5953 2.2633 1.4089
H -2.2016 -1.0583 0.9295
C 1.2033 1.1729 2.3410
C -1.3355 1.6852 -0.4208
H -2.0475 2.1838 0.2388
H 0.2409 -1.7011 -0.7321
H -1.0921 -3.1919 1.5769
C -0.6427 -1.9827 -0.1520
C -0.5387 0.2577 1.2409
O 0.6190 -0.1035 1.9724
C -1.8105 0.2537 -0.7793
H 3.6706 1.5366 -1.9613
H 2.8951 -0.0602 -1.8961
C 1.6125 1.6446 -1.4424
H -0.1543 2.8496 1.9388
H 0.9792 1.3738 3.3888
C -0.0628 1.3897 0.3511
C -1.5842 -2.7503 -1.0764
O 1.2867 2.7985 -1.6669
H 0.2558 -3.7936 0.6172
H -1.8827 -2.1648 -1.9444
H -2.4891 -3.0353 -0.5351
C -1.3350 -0.7149 0.3581
C -0.2159 -2.8879 0.9996
H -1.1091 -3.6639 -1.4333
H -1.1768 2.3094 -1.2948
H 2.2803 1.0747 2.2246
H -2.8865 0.2067 -0.9370
SMILES: CC(=O)N[C@]12CCO[C@@H]1[C@H](C(C)C)CC2